**Isomers (calculated, isolated molecules, 298.15 K)**

C11H12O (±0.5 kcal/mol):

isomer,enthalpy above the lowest of these (kcal/mol)
CC(=O)C/C=C/c1ccccc1,0.0
Cc1ccc(/C=C/CC=O)cc1,4.8
O=C/C=C/CCc1ccccc1,5.5
O/C=C\C=C\Cc1ccccc1,12.6
CO/C=C/C=C/c1ccccc1,19.5
C=C(C)/C=C/C=C/c1ccco1,29.9
C(/C=C/C1CC1)=C\c1ccco1,43.7
CC#C/C=C/C=C/C=C/C(C)=O,52.8

C11H7BClN3O3 (±0.3 kcal/mol):

isomer,enthalpy above the lowest of these (kcal/mol)
C#C/C(C#Cc1[nH]c(C#CCB(O)O)nc1Cl)=N/O,0.0
C#C/C(C#Cc1[nH]c(C#CCB(O)O)nc1Cl)=N\O,0.3

C7H9BO4 (±0.2 kcal/mol):

isomer,enthalpy above the lowest of these (kcal/mol)
CC#CC(=O)/C=C\[C@H](O)B(O)O,0.0
CC#CC(=O)/C=C/[C@H](O)B(O)O,2.2

C8H14N2O2S (±0.6 kcal/mol):

isomer,enthalpy above the lowest of these (kcal/mol)
O=C(O)NC[C@]12CC[C@H]1CNCS2,0.0
C=C(N)N1[C@H](O)CC[C@@H]1C(=O)CS,14.7
CC(=O)N[C@H]1C[C@H](/C=N/O)CCS1,25.9
O/N=C/[C@H]1CS[C@@H]2NCC[C@@H]2[C@H]1O,44.0
O/N=C\[C@H]1CCO[C@H]2NCSC[C@H]12,47.0
C[C@H](Oc1cnoc1)SCN(C)C,66.3

C11H11NO4 (±0.3 kcal/mol):

isomer,enthalpy above the lowest of these (kcal/mol)
COC(=O)[C@H]1NC(=O)[C@@H]1Oc1ccccc1,0.0
COC(=O)[C@H]1NC(=O)[C@H]1Oc1ccccc1,0.1

C14H17N (±0.2 kcal/mol):

isomer,enthalpy above the lowest of these (kcal/mol)
CC#C/C=C/N(C)Cc1ccc(C)cc1,0.0
CC#C/C=C\N(C)Cc1ccc(C)cc1,1.1